**Electron affinities of radicals, computed (gas phase, 298.15 K, ±2 kJ/mol)**

radical          anion             electron affinity (kJ/mol)
[NH]CN1CCCCC1=O  [NH-]CN1CCCCC1=O  132.9
NCN1CCC[CH]C1=O  NCN1CCC[CH-]C1=O  145.3